Tautomeric equilibria (computed, gas phase, 298.15 K, ±0.4 kcal/mol):

tautomer A	tautomer B	ΔH (A to B) (kcal/mol)	ΔG (A to B) (kcal/mol)	B at equilibrium (%)
Nc1cnc(Br)cn1	N=c1cnc(Br)c[nH]1	16.4	16.4	<1